Bonds broken and formed (computed, gas phase, 298.15 K, bond dissociation enthalpies in kcal/mol, ±0.5 kcal/mol)

C=CCNCCl + OO -> C=C(O)CNCCl + O: ΔH -70.9 kcal/mol
  broken: C-H in C=CCNCCl 109.3, O-O in OO 50.1
  formed: C-O in C=C(O)CNCCl 111.7, H-O in O 118.6

C=CCNCN(C)C + Br -> C=CBr + CNCN(C)C: ΔH 7.9 kcal/mol
  broken: C-C in C=CCNCN(C)C 93.0, Br-H in Br 87.2
  formed: C-Br in C=CBr 79.8, C-H in CNCN(C)C 92.5